Calculated positions (Å) and forces (eV/Å, ±0.009), one bond to hydrogen stretched or pressed. Atoms in the order of the SMILES, hydrogens last

| molecule | bond | relaxed length (Å) | length (Å) | force on H, away from its neighbour (eV/Å) | energy above the relaxed shape (eV) |
| --- | --- | --- | --- | --- | --- |
| CC(=O)N[C@@](N)(O)C[N+](=O)[O-] | C1–H14 | 1.09 | 0.96 | 6.47 | 0.37 |
| C/C=C/c1ccc(Cl)cc1 | C3–H15 | 1.08 | 1.41 | -4.59 | 1.01 |
| O=[N+]([O-])[C@@H](c1ccccc1)[C@@H]1CO1 | C4–H14 | 1.08 | 1.00 | 3.82 | 0.15 |

CC(=O)N[C@@](N)(O)C[N+](=O)[O-]

20
positions, forces
C 1.50 1.83 -1.61 -0.06 -4.89 -3.75
C 1.32 0.61 -0.76 0.01 -0.08 -0.10
O 2.21 0.17 -0.04 0.00 0.01 0.02
N 0.10 0.00 -0.83 -0.02 -0.03 0.04
C -0.29 -1.02 0.12 0.01 0.00 0.00
N -1.55 -1.52 -0.33 0.01 0.01 -0.03
O 0.68 -2.02 0.19 -0.02 0.00 -0.01
C -0.44 -0.44 1.54 -0.03 -0.02 0.01
N -1.55 0.55 1.60 -0.02 -0.02 0.02
O -2.60 0.19 2.11 0.02 0.00 -0.01
O -1.35 1.65 1.11 0.00 0.02 -0.01
H 0.71 1.96 -2.34 0.02 -0.08 -0.05
H 2.47 1.77 -2.10 -0.02 -0.08 -0.06
H 1.51 2.59 -1.03 0.07 5.16 3.91
H -0.66 0.49 -1.27 0.00 0.00 -0.01
H -1.40 -2.09 -1.15 0.00 0.01 0.00
H -1.98 -2.10 0.38 0.00 -0.01 0.02
H 1.53 -1.55 0.26 0.02 0.00 0.00
H 0.47 0.07 1.82 0.02 0.01 0.00
H -0.69 -1.24 2.23 0.00 0.01 -0.01

C/C=C/c1ccc(Cl)cc1

19
positions, forces
C 0.20 2.51 2.52 -0.05 0.02 0.08
C -0.23 1.44 1.58 0.51 0.18 0.00
C 0.57 0.86 0.69 3.55 1.19 -0.17
C 0.21 -0.20 -0.27 0.38 0.10 -0.07
C 1.11 -0.54 -1.28 0.03 -0.06 -0.09
C 0.81 -1.52 -2.22 -0.04 0.03 0.04
C -0.40 -2.18 -2.14 0.03 -0.01 -0.03
Cl -0.79 -3.41 -3.29 0.00 0.00 0.01
C -1.32 -1.88 -1.13 -0.02 0.00 0.00
C -1.01 -0.89 -0.21 -0.03 0.04 0.09
H -0.40 3.41 2.39 -0.01 0.00 0.00
H 1.25 2.76 2.37 0.00 -0.03 -0.03
H 0.07 2.19 3.56 -0.01 0.00 -0.02
H -1.27 1.13 1.64 0.02 -0.06 -0.06
H 1.91 1.30 0.61 -4.36 -1.42 0.24
H 2.05 -0.02 -1.34 -0.02 0.01 0.03
H 1.51 -1.77 -3.00 0.01 0.00 0.00
H -2.25 -2.41 -1.08 0.01 0.01 0.00
H -1.72 -0.68 0.58 0.00 0.00 -0.01

O=[N+]([O-])[C@@H](c1ccccc1)[C@@H]1CO1

22
positions, forces
O -3.02 -0.99 0.55 0.04 0.00 0.00
N -2.30 -0.01 0.66 -0.02 0.09 -0.02
O -2.66 1.16 0.54 -0.02 -0.01 0.00
C -0.83 -0.26 0.91 -0.13 3.29 -1.47
C -0.10 -0.24 -0.40 -0.02 0.09 -0.02
C -0.05 0.92 -1.18 0.02 0.00 -0.04
C 0.66 0.93 -2.37 -0.03 0.02 0.03
C 1.33 -0.22 -2.80 0.02 -0.01 -0.01
C 1.28 -1.37 -2.03 0.00 -0.02 0.02
C 0.56 -1.38 -0.83 0.02 -0.02 -0.01
C -0.32 0.76 1.88 0.01 0.07 -0.01
C 0.66 0.34 2.88 -0.01 0.04 -0.01
O -0.71 0.55 3.24 0.00 -0.02 -0.01
H -0.81 -1.17 1.32 0.12 -3.49 1.54
H -0.58 1.81 -0.86 0.00 -0.01 0.01
H 0.69 1.83 -2.97 0.00 0.00 0.00
H 1.88 -0.21 -3.73 0.00 0.00 0.00
H 1.79 -2.27 -2.36 -0.01 0.02 0.00
H 0.52 -2.28 -0.24 0.00 -0.01 0.00
H -0.34 1.79 1.56 0.00 0.01 0.00
H 0.98 -0.69 2.91 0.01 -0.02 0.00
H 1.36 1.07 3.28 -0.01 -0.02 -0.01